Reaction enthalpies from bond strengths (calculated, isolated molecules, 298.15 K, bond dissociation enthalpies in kcal/mol, ±0.4 kcal/mol)

C=NCF + F -> C=NF + CF: ΔH 47.8 kcal/mol
  broken: N-C in C=NCF 79.3, F-H in F 136.3
  formed: N-F in C=NF 66.8, C-H in CF 101.0